Calculated positions (Å) and forces (kcal/mol/Å, ±0.2), distorted molecules. Atoms in the order of the SMILES, hydrogens last

# CC(C)/C=C\Cc1ccco1

Energy above the relaxed shape: 9.4 kcal/mol

25
positions, forces
C -0.988 2.264 -2.085 -21.8 -32.7 34.4
C -0.197 1.443 -1.034 -14.3 9.7 21.9
C 1.122 2.151 -0.697 8.1 -53.5 -17.0
C -0.999 1.281 0.257 9.5 41.0 -34.1
C -1.444 0.172 0.790 -16.5 -44.3 2.8
C -1.284 -1.243 0.214 24.4 19.2 34.9
C -0.042 -1.892 0.827 -39.0 40.2 -25.3
C 0.996 -1.404 1.516 37.3 4.4 30.9
C 1.899 -2.560 1.754 -53.8 16.3 -29.9
C 1.269 -3.592 1.105 16.9 20.2 15.1
O 0.100 -3.169 0.526 16.5 -45.5 4.1
H -1.915 1.709 -2.327 6.7 11.5 3.5
H -0.439 2.339 -2.978 18.7 8.4 -25.6
H -1.237 3.243 -1.676 -0.2 0.2 -3.7
H -0.027 0.429 -1.371 8.5 -1.6 -12.1
H 1.696 1.557 0.027 -3.9 5.1 -1.2
H 1.727 2.190 -1.603 1.1 8.7 1.3
H 0.934 3.101 -0.301 -3.5 34.0 10.8
H -1.277 2.233 0.706 3.1 -2.5 5.6
H -2.012 0.240 1.701 -2.4 -0.9 6.1
H -2.155 -1.858 0.460 2.5 3.2 -4.7
H -1.145 -1.171 -0.851 -3.1 -5.9 -10.5
H 1.123 -0.363 1.870 -3.4 -23.4 -7.8
H 2.801 -2.558 2.309 12.5 -3.7 5.5
H 1.545 -4.617 1.012 -3.9 -8.0 -5.1

# CP(C)/C=C/C=C\C=C/OC(F)(F)F

Energy above the relaxed shape: 142.4 kcal/mol

26
positions, forces
C -3.809 1.094 2.117 49.9 181.1 234.1
P -2.103 0.746 2.734 28.6 -8.6 -49.6
C -1.608 2.255 3.536 -78.7 50.6 63.0
C -1.303 1.193 1.098 2.8 -30.2 -5.9
C -0.533 0.373 0.375 47.7 -74.3 47.6
C 0.179 0.663 -0.900 -237.1 213.2 196.0
C 0.917 0.013 -1.550 228.3 -235.6 -129.5
C 1.534 -1.371 -1.124 -63.5 62.4 -2.2
C 2.393 -2.113 -1.769 8.7 4.8 -63.8
O 2.885 -1.876 -3.179 -259.1 290.5 287.4
C 3.562 -2.572 -3.713 284.2 -212.2 -209.9
F 3.027 -3.652 -4.141 -24.2 -88.5 -11.7
F 4.781 -3.070 -2.960 -52.3 33.6 -34.6
F 3.942 -1.960 -4.905 29.0 -4.7 20.9
H -3.898 2.077 1.742 -4.5 16.7 -22.2
H -4.027 0.360 1.637 -71.8 -189.7 -139.3
H -4.404 1.115 3.169 19.4 -5.2 -56.9
H -0.638 2.550 3.801 39.3 -10.8 -4.6
H -2.074 3.139 3.088 5.2 -1.4 -14.0
H -2.153 2.351 4.558 16.9 -15.5 -28.6
H -1.512 2.060 0.532 -17.5 36.1 1.9
H -0.215 -0.586 0.976 -15.2 34.2 -34.1
H -0.119 1.730 -1.113 13.4 -25.5 -16.1
H 1.422 0.315 -2.398 12.6 24.9 -40.7
H 1.052 -1.765 -0.221 20.5 -3.8 -6.3
H 2.681 -3.066 -1.520 17.3 -42.3 19.2

# NC[C@@H](C(N)=O)c1ccccc1

Energy above the relaxed shape: 87.6 kcal/mol

24
positions, forces
N 1.500 -1.712 0.395 -1.4 1.5 -0.4
C 2.006 -0.341 0.287 13.3 -5.3 -0.4
C 1.062 0.554 -0.528 137.4 20.0 -32.1
C 0.998 0.231 -2.020 -18.2 1.6 -5.2
N 1.132 -1.074 -2.350 2.4 1.6 3.9
O 0.834 1.115 -2.842 2.0 -1.6 3.7
C -0.002 0.852 0.226 -245.7 -202.9 -105.4
C -1.344 -0.259 -0.276 25.7 39.3 34.0
C -2.572 -0.228 0.380 40.7 -13.1 -34.7
C -2.784 0.656 1.430 15.7 33.0 27.8
C -1.762 1.517 1.820 -48.3 -23.7 -1.2
C -0.539 1.485 1.162 40.7 117.4 101.3
H 0.633 -1.716 0.919 -0.9 -0.1 -0.3
H 2.158 -2.286 0.906 -0.2 0.9 -0.3
H 2.149 0.135 1.263 0.3 0.1 -1.5
H 2.977 -0.378 -0.209 -0.1 -1.4 0.2
H 1.468 1.566 -0.494 36.1 4.5 -15.3
H 1.259 -1.766 -1.623 -0.7 0.3 -0.1
H 1.104 -1.318 -3.323 0.6 0.9 0.4
H -1.194 -0.945 -1.100 3.2 1.4 -1.4
H -3.362 -0.894 0.064 -1.3 -1.3 -1.5
H -3.738 0.681 1.937 -0.1 0.9 0.9
H -1.921 2.217 2.626 2.6 -0.5 -1.7
H 0.249 2.164 1.460 -3.7 26.6 29.4

# CC(C)(C)CSSCCF

Energy above the relaxed shape: 205.1 kcal/mol

25
positions, forces
C -2.084 1.851 -1.180 56.1 -41.9 -129.1
C -1.221 1.311 -0.163 -128.9 -129.0 175.3
C -0.200 2.026 0.512 38.6 182.6 -226.5
C -2.303 1.260 1.161 22.0 -92.1 23.6
C -0.783 -0.366 -0.416 375.6 353.5 35.4
S 0.101 -1.155 0.977 1.6 18.5 1.9
S 2.105 -0.611 0.748 -36.7 -40.8 -23.6
C 2.422 -1.933 -0.476 177.3 59.3 58.6
C 2.721 -3.302 -0.031 -78.9 66.7 242.5
F 2.989 -4.144 -0.910 24.3 -77.4 -85.2
H -2.382 2.863 -1.020 -13.3 9.4 1.2
H -1.120 1.861 -1.856 -44.8 23.9 -20.9
H -2.825 1.110 -1.836 39.5 46.0 55.7
H 0.234 1.746 1.318 60.2 -51.6 116.3
H 0.572 2.238 -0.434 -6.4 -23.7 51.8
H -0.343 3.227 0.483 -15.2 -58.8 20.8
H -3.117 0.505 0.881 15.6 30.0 10.9
H -2.690 2.195 1.529 -4.4 13.4 -13.4
H -1.800 0.782 2.148 -19.2 20.7 -51.9
H -1.449 -0.869 -0.528 -323.8 -236.6 -78.6
H 0.007 0.007 -1.300 -46.4 -52.0 39.8
H 1.946 -2.005 -1.323 -78.0 15.2 -100.4
H 3.559 -1.490 -0.795 -60.3 -24.3 5.3
H 3.407 -3.235 0.898 2.5 -9.0 -45.1
H 1.725 -3.564 0.786 43.0 -2.0 -64.5

# CC(=O)Cc1nccc(C(=O)O)n1

Energy above the relaxed shape: 8.7 kcal/mol

21
positions, forces
C -3.562 -0.081 1.031 15.2 27.4 -36.2
C -2.167 -0.349 0.461 -34.1 30.1 28.7
O -1.787 -1.463 0.312 21.2 -35.8 -13.0
C -1.312 0.880 0.200 1.3 -2.3 -21.2
C -0.034 0.484 -0.448 39.0 -12.6 -0.9
N 0.042 0.428 -1.799 -55.5 21.9 40.4
C 1.141 0.046 -2.344 84.2 -33.3 10.1
C 2.288 -0.345 -1.551 -52.8 26.2 1.5
C 2.114 -0.209 -0.165 47.6 -19.9 -57.7
C 3.269 -0.547 0.737 -36.9 -0.6 28.9
O 4.314 -0.956 0.369 28.2 -5.7 -12.6
O 2.929 -0.436 2.035 15.9 1.4 -4.1
N 1.005 0.157 0.378 -69.7 29.3 8.0
H -4.126 0.506 0.268 4.1 -12.5 11.4
H -4.033 -1.011 1.248 -9.0 -10.6 5.5
H -3.468 0.578 1.878 -1.7 1.3 12.1
H -1.861 1.532 -0.484 0.1 0.8 3.5
H -1.112 1.412 1.122 -2.0 0.3 5.2
H 1.197 0.011 -3.424 -1.3 0.4 -1.1
H 3.222 -0.643 -1.945 15.2 -6.4 -10.0
H 2.038 -0.068 2.047 -9.1 0.7 1.4

# CP(C)C[C@@H](O)[C@H](O)CC(=O)O

Energy above the relaxed shape: 138.6 kcal/mol

27
positions, forces
C -0.270 2.163 -2.437 -58.7 30.0 136.8
P 0.273 0.535 -1.984 -45.1 -48.4 61.1
C 1.894 0.544 -2.605 117.9 -16.5 14.3
C 0.669 0.660 -0.044 53.7 27.4 -32.4
C -0.445 0.642 0.970 23.5 -91.9 -160.8
O -1.153 1.677 0.586 -166.9 56.1 56.7
C -1.162 -0.735 0.852 -148.2 172.3 -102.2
O -2.354 -0.627 1.750 -9.6 10.9 -128.4
C -0.477 -1.954 0.839 -43.3 -71.1 -25.6
C 0.065 -2.040 2.140 127.0 -110.8 174.0
O -0.199 -1.838 3.338 -57.0 51.3 -62.6
O 1.212 -2.844 2.155 -120.9 28.6 -309.7
H -1.335 2.431 -1.801 66.3 -22.0 -46.2
H 0.430 2.868 -2.011 6.3 12.9 -5.6
H -0.408 2.275 -3.422 -11.7 10.1 -83.1
H 1.820 0.561 -3.674 0.8 4.4 -17.0
H 2.583 -0.417 -2.397 -45.1 40.8 -5.1
H 2.619 1.390 -2.281 -32.1 -21.5 -10.6
H 1.360 -0.151 0.168 7.9 -3.5 -5.8
H 1.304 1.630 -0.005 -24.3 -31.0 7.8
H -0.183 0.653 1.877 64.9 17.6 166.7
H -2.057 1.576 1.208 70.8 18.6 -58.2
H -1.819 -0.462 -0.124 45.1 -32.7 31.4
H -2.022 -0.809 2.538 45.3 -29.7 141.2
H 0.227 -2.229 -0.011 -25.2 13.4 30.6
H -1.435 -2.623 0.902 45.6 2.3 -9.8
H 1.626 -2.941 2.860 113.2 -17.4 242.3

# NCC(=O)/C=C(/O)c1cccs1

Energy above the relaxed shape: 134.0 kcal/mol

21
positions, forces
N -2.114 3.292 -1.192 71.0 44.1 74.7
C -2.140 2.115 -0.305 -57.7 -6.3 58.0
C -0.972 1.166 -0.204 33.9 -8.9 -47.9
O -0.011 1.334 -0.977 -12.8 4.6 13.6
C -1.116 0.033 0.688 182.8 -22.2 -90.9
C -0.198 -1.068 0.929 -187.3 79.6 63.1
O -0.816 -1.853 1.903 90.1 -64.2 -35.9
C 1.001 -1.520 0.473 -18.2 82.2 -70.2
C 1.717 -0.927 -0.586 -36.9 32.4 23.6
C 2.860 -1.678 -0.425 122.0 227.9 -335.0
C 3.128 -2.672 0.219 18.4 -144.4 146.5
S 1.785 -2.664 1.244 8.6 -121.2 101.3
H -1.940 2.952 -2.075 9.8 -19.2 -62.0
H -1.114 3.928 -1.004 -84.0 -59.5 -8.9
H -2.254 2.500 0.799 -4.5 -13.7 -43.8
H -3.135 1.375 -0.483 56.2 52.2 5.0
H -1.935 0.088 1.174 -124.9 -8.6 84.3
H -1.506 -1.567 2.435 -40.3 40.5 17.4
H 1.379 0.099 -1.182 23.7 -72.6 38.6
H 3.736 -1.410 -1.419 -48.9 -13.4 67.4
H 4.051 -3.188 0.364 -1.0 -9.4 1.1